## Computed bond dissociation enthalpies (gas phase, 298.15 K, ±0.6 kcal/mol)

### NS(=O)(=O)C(F)=CC(Sc1ccccc1)c1cccnn1

bond,radicals formed,bond dissociation enthalpy (kcal/mol)
C-S,NS(=O)(=O)C(F)=C[CH]c1cccnn1 + [S]c1ccccc1,47.0
C-H,NS(=O)(=O)C(F)=C[C](Sc1ccccc1)c1cccnn1 + [H],79.3
N-S,[NH2] + O=[S](=O)C(F)=CC(Sc1ccccc1)c1cccnn1,80.0
C-C,NS(=O)(=O)C(F)=C[CH]Sc1ccccc1 + [c]1cccnn1,82.3
C-S,N[S](=O)=O + F[C]=CC(Sc1ccccc1)c1cccnn1,83.4
C-S,NS(=O)(=O)C(F)=CC([S])c1cccnn1 + [c]1ccccc1,89.0
C-C,[CH]=C(F)S(N)(=O)=O + [CH](Sc1ccccc1)c1cccnn1,89.2
N-H,[NH]S(=O)(=O)C(F)=CC(Sc1ccccc1)c1cccnn1 + [H],109.1
C-H,NS(=O)(=O)C(F)=CC(Sc1ccccc1)c1cc[c]nn1 + [H],109.4
C-H,NS(=O)(=O)C(F)=[C]C(Sc1ccccc1)c1cccnn1 + [H],110.5
C-H,NS(=O)(=O)C(F)=CC(Sc1ccccc1)c1[c]ccnn1 + [H],111.5
C-H,NS(=O)(=O)C(F)=CC(Sc1ccccc1)c1c[c]cnn1 + [H],111.7
C-H,NS(=O)(=O)C(F)=CC(Sc1[c]cccc1)c1cccnn1 + [H],112.7
C-H,NS(=O)(=O)C(F)=CC(Sc1c[c]ccc1)c1cccnn1 + [H],112.9
C-H,NS(=O)(=O)C(F)=CC(Sc1cc[c]cc1)c1cccnn1 + [H],113.1
C-F,NS(=O)(=O)[C]=CC(Sc1ccccc1)c1cccnn1 + [F],118.8

### CC#CC1CCC(c2ccco2)CC1

bond,radicals formed,bond dissociation enthalpy (kcal/mol)
C-H,CC#CC1CC[C](c2ccco2)CC1 + [H],83.7
C-H,CC#C[C]1CCC(c2ccco2)CC1 + [H],87.4
C-H,[CH2]C#CC1CCC(c2ccco2)CC1 + [H],90.7
C-H,CC#CC1C[CH]C(c2ccco2)CC1 + [H],99.8
C-H,CC#CC1[CH]CC(c2ccco2)CC1 + [H],99.9
C-C,CC#CC1CC[CH]CC1 + [c]1ccco1,111.8
C-H,CC#CC1CCC(c2cc[c]o2)CC1 + [H],119.6
C-H,CC#CC1CCC(c2c[c]co2)CC1 + [H],119.7
C-H,CC#CC1CCC(c2[c]cco2)CC1 + [H],119.8
C-C,[C]#CC + [CH]1CCC(c2ccco2)CC1,123.6
C-C,[CH3] + [C]#CC1CCC(c2ccco2)CC1,125.0

### CN(C)CC(O)CCc1ccccc1

bond,radicals formed,bond dissociation enthalpy (kcal/mol)
C-N,[CH3] + C[N]CC(O)CCc1ccccc1,78.5
C-C,[CH2]C(O)CN(C)C + [CH2]c1ccccc1,78.8
C-C,[CH2]N(C)C + O[CH]CCc1ccccc1,80.5
C-N,C[N]C + [CH2]C(O)CCc1ccccc1,81.9
C-C,CN(C)C[CH]O + [CH2]Cc1ccccc1,86.3
C-H,CN(C)CC(O)C[CH]c1ccccc1 + [H],88.0
C-H,CN(C)C[C](O)CCc1ccccc1 + [H],92.7
C-H,CN(C)[CH]C(O)CCc1ccccc1 + [H],93.4
C-H,[CH2]N(C)CC(O)CCc1ccccc1 + [H],93.4
C-O,CN(C)C[CH]CCc1ccccc1 + [OH],97.1
C-H,CN(C)CC(O)[CH]Cc1ccccc1 + [H],99.5
C-C,[CH2]CC(O)CN(C)C + [c]1ccccc1,103.0
O-H,CN(C)CC([O])CCc1ccccc1 + [H],105.4
C-H,CN(C)CC(O)CCc1c[c]ccc1 + [H],112.3
C-H,CN(C)CC(O)CCc1[c]cccc1 + [H],112.4
C-H,CN(C)CC(O)CCc1cc[c]cc1 + [H],112.8